Calculated bonds broken and formed (gas phase, 298.15 K, bond dissociation enthalpies in kcal/mol, ±0.5 kcal/mol)

O=C1CCCN1S + chlorine, ClCl -> O=C1CCC(Cl)N1S + hydrogen chloride, Cl: ΔH -33.4 kcal/mol
  broken: C-H in O=C1CCCN1S 94.1, Cl-Cl in chlorine, ClCl 57.8
  formed: C-Cl in O=C1CCC(Cl)N1S 82.3, H-Cl in hydrogen chloride, Cl 103.0

CC(=O)CS(=O)(=O)NCN(C)C + ammonia, N -> CN(C)CN + CC(=O)CS(N)(=O)=O: ΔH 5.0 kcal/mol
  broken: C-N in CC(=O)CS(=O)(=O)NCN(C)C 86.5, N-H in ammonia, N 107.2
  formed: C-N in CN(C)CN 80.3, N-H in CC(=O)CS(N)(=O)=O 108.4

CC(=O)CC=CCC1CC1 + hydrogen fluoride, F -> CC(=O)CC=CCF + cyclopropane, C1CC1: ΔH 14.1 kcal/mol
  broken: C-C in CC(=O)CC=CCC1CC1 84.0, F-H in hydrogen fluoride, F 136.3
  formed: C-F in CC(=O)CC=CCF 97.5, C-H in cyclopropane, C1CC1 108.7